## Geometry, computed (isolated molecules, Å, at the energy minimum)

### COC(=O)[C@H]1C[C@]2(OC)CCCC[C@H]2C[C@H]1C(C)=O, C15H24O4

43
C15H24O4
C -3.44 -1.36 1.84
O -2.02 -1.26 1.92
C -1.54 -0.03 1.65
O -2.24 0.90 1.37
C -0.04 0.03 1.83
C 0.72 -1.06 1.06
C 0.71 -0.83 -0.45
O -0.64 -0.84 -0.93
C -1.28 -2.10 -1.01
C 1.57 -1.88 -1.16
C 1.64 -1.64 -2.67
C 2.15 -0.24 -2.97
C 1.30 0.81 -2.27
C 1.24 0.57 -0.77
C 0.45 1.65 -0.04
C 0.48 1.42 1.47
C -0.20 2.47 2.34
C -0.68 3.75 1.71
O -0.31 2.27 3.53
H -3.67 -2.39 2.10
H -3.92 -0.67 2.53
H -3.77 -1.14 0.82
H 0.12 -0.13 2.90
H 1.76 -1.06 1.40
H 0.31 -2.04 1.30
H -2.33 -1.89 -1.23
H -0.87 -2.71 -1.82
H -1.22 -2.65 -0.08
H 2.58 -1.81 -0.74
H 1.20 -2.88 -0.94
H 0.64 -1.76 -3.10
H 2.28 -2.39 -3.13
H 3.18 -0.15 -2.63
H 2.15 -0.06 -4.05
H 1.70 1.81 -2.46
H 0.28 0.79 -2.67
H 2.27 0.59 -0.39
H -0.58 1.64 -0.40
H 0.87 2.62 -0.28
H 1.53 1.45 1.79
H -1.14 4.37 2.46
H -1.39 3.53 0.91
H 0.17 4.28 1.26

Rotational constants (GHz): 0.567, 0.326, 0.244

### COC(=O)[C@H]1C[C@]2(OC)CCCC[C@@H]2C[C@@H]1C(C)=O, C15H24O4

43
C15H24O4
C -0.23 4.49 1.76
O -0.01 3.24 1.11
C -0.78 2.24 1.55
O -1.63 2.38 2.40
C -0.44 0.92 0.89
C -0.42 1.04 -0.64
C -0.08 -0.27 -1.34
O 0.21 -0.00 -2.72
C -0.86 0.43 -3.52
C -1.20 -1.30 -1.21
C -0.85 -2.62 -1.90
C 0.45 -3.19 -1.34
C 1.58 -2.17 -1.46
C 1.24 -0.83 -0.80
C 1.24 -0.93 0.72
C 0.92 0.42 1.39
C 1.00 0.27 2.90
C -0.14 -0.41 3.62
O 1.96 0.70 3.50
H 0.02 4.41 2.82
H 0.43 5.20 1.27
H -1.26 4.80 1.66
H -1.22 0.23 1.20
H -1.40 1.41 -0.97
H 0.32 1.78 -0.93
H -1.61 -0.35 -3.67
H -1.35 1.32 -3.12
H -0.44 0.68 -4.49
H -2.13 -0.89 -1.61
H -1.39 -1.49 -0.15
H -1.66 -3.33 -1.78
H -0.73 -2.44 -2.97
H 0.30 -3.47 -0.30
H 0.72 -4.10 -1.87
H 1.79 -1.99 -2.51
H 2.49 -2.57 -1.00
H 2.01 -0.10 -1.08
H 2.23 -1.26 1.06
H 0.52 -1.68 1.06
H 1.69 1.14 1.11
H 0.17 -0.67 4.62
H -0.46 -1.31 3.09
H -0.99 0.27 3.66

Rotational constants (GHz): 0.570, 0.276, 0.220

### COC(=O)[C@H]1C[C@@]2(OC)CCCC[C@H]2C[C@H]1C(C)=O, C15H24O4

43
C15H24O4
C 4.36 0.67 2.03
O 3.02 0.98 1.63
C 2.64 0.38 0.49
O 3.37 -0.29 -0.18
C 1.21 0.74 0.13
C 0.67 -0.20 -0.93
C -0.72 0.24 -1.41
O -0.68 1.59 -1.89
C 0.20 1.86 -2.96
C -1.26 -0.69 -2.50
C -1.67 -2.06 -1.98
C -2.68 -1.93 -0.85
C -2.11 -1.08 0.27
C -1.70 0.31 -0.23
C -1.14 1.21 0.88
C 0.28 0.85 1.34
C 0.35 -0.38 2.24
C -0.52 -0.38 3.47
O 1.10 -1.30 2.00
H 4.46 -0.40 2.21
H 4.53 1.23 2.95
H 5.07 0.97 1.26
H 1.27 1.75 -0.30
H 0.62 -1.21 -0.52
H 1.36 -0.26 -1.77
H 0.06 2.90 -3.22
H -0.01 1.25 -3.83
H 1.25 1.71 -2.68
H -2.13 -0.19 -2.94
H -0.51 -0.80 -3.29
H -0.79 -2.61 -1.62
H -2.08 -2.65 -2.80
H -3.59 -1.47 -1.23
H -2.96 -2.92 -0.47
H -1.25 -1.60 0.71
H -2.85 -0.95 1.07
H -2.60 0.80 -0.62
H -1.12 2.23 0.51
H -1.83 1.20 1.73
H 0.63 1.66 1.98
H -1.53 -0.69 3.19
H -0.59 0.61 3.91
H -0.13 -1.10 4.18

Rotational constants (GHz): 0.554, 0.315, 0.254

### COC(=O)[C@H]1C[C@]23C[C@H](C(F)F)[C@H]2N[C@H](N)C[C@@]3(C)CN1, C14H23F2N3O2

44
C14H23F2N3O2
C 2.30 1.56 -3.77
O 1.23 1.85 -2.87
C 1.61 2.01 -1.59
O 2.76 1.95 -1.22
C 0.42 2.36 -0.69
C -0.72 1.34 -0.80
C -0.38 0.07 -0.04
C 0.73 -0.77 -0.76
C -0.21 -2.00 -0.79
C -0.50 -2.58 -2.13
F -0.93 -1.60 -2.99
F -1.52 -3.48 -2.04
C -1.35 -1.14 -0.16
N -1.93 -1.57 1.09
C -0.98 -1.89 2.18
N -1.65 -1.90 3.47
C 0.19 -0.88 2.19
C -0.09 0.41 1.44
C -1.26 1.15 2.11
C 1.13 1.34 1.44
N 0.82 2.56 0.69
H 2.82 0.65 -3.46
H 3.01 2.38 -3.79
H 1.84 1.43 -4.74
H 0.05 3.31 -1.08
H -0.91 1.11 -1.85
H -1.63 1.79 -0.39
H 1.67 -0.91 -0.24
H 0.94 -0.40 -1.76
H 0.11 -2.81 -0.14
H 0.35 -3.07 -2.61
H -2.16 -0.96 -0.87
H -2.55 -2.35 0.94
H -0.57 -2.89 2.05
H -2.34 -2.65 3.49
H -2.17 -1.04 3.58
H 1.08 -1.36 1.77
H 0.43 -0.67 3.23
H -1.09 1.17 3.19
H -2.21 0.66 1.92
H -1.31 2.19 1.78
H 1.36 1.64 2.47
H 2.00 0.81 1.04
H 1.62 3.17 0.72

Rotational constants (GHz): 0.402, 0.291, 0.192

### COC(=O)[C@H]1C[C@]23SCC[C@@H]2CCCNC[C@@H]3O[C@H]1C, C15H25NO3S

45
C15H25NO3S
C 2.81 -3.83 0.07
O 2.07 -2.84 0.78
C 2.54 -1.60 0.63
O 3.56 -1.34 0.05
C 1.69 -0.52 1.28
C 1.19 0.47 0.21
C -0.06 -0.03 -0.53
S 0.36 -1.53 -1.54
C 0.34 -0.66 -3.14
C 0.30 0.81 -2.81
C -0.59 0.97 -1.58
C -0.70 2.46 -1.16
C -2.13 3.00 -1.11
C -2.89 2.64 0.16
N -2.95 1.21 0.41
C -1.86 0.65 1.21
C -1.13 -0.48 0.47
O -0.57 -1.42 1.39
C 0.51 -0.91 2.16
C 0.79 -1.92 3.26
H 2.77 -3.62 -1.00
H 2.33 -4.78 0.29
H 3.85 -3.84 0.39
H 2.40 0.03 1.90
H 0.94 1.40 0.73
H 1.99 0.69 -0.49
H 1.22 -0.95 -3.71
H -0.55 -0.97 -3.69
H 1.30 1.19 -2.59
H -0.09 1.40 -3.65
H -1.59 0.62 -1.85
H -0.14 3.05 -1.89
H -0.21 2.65 -0.20
H -2.68 2.62 -1.98
H -2.11 4.09 -1.19
H -2.44 3.18 1.01
H -3.91 3.01 0.06
H -3.83 0.97 0.84
H -1.18 1.45 1.51
H -2.25 0.20 2.13
H -1.89 -1.04 -0.07
H 0.19 0.02 2.64
H 0.97 -2.90 2.84
H 1.67 -1.61 3.83
H -0.06 -1.97 3.93

Rotational constants (GHz): 0.529, 0.262, 0.209